Computed vibrations (isolated molecules, harmonic)

**C=C(C)[C@H](N)COC(F)(F)F, C6H10F3NO**

Harmonic vibrations (cm^-1): 22, 52, 61, 107, 148, 171, 220, 257, 298, 318, 379, 438, 440, 475, 521, 558, 626, 628, 684, 748, 834, 876, 912, 944, 947, 994, 1014, 1059, 1084, 1096, 1159, 1193, 1235, 1267, 1277, 1295, 1315, 1366, 1409, 1420, 1443, 1447, 1492, 1499, 1512, 1652, 1706, 2965, 3032, 3072, 3090, 3131, 3138, 3153, 3250, 3509, 3596
Zero-point energy: 433.9 kJ/mol
Entropy at 298.15 K (vibrations below 60 cm^-1 counted as 60): 450.3 J/(mol K)
Rotational constants (GHz): 2.220, 0.518, 0.479

**C=C(C)[C@H](N)C[SiH3], C5H13NSi**

Harmonic vibrations (cm^-1): 63, 93, 145, 159, 183, 252, 279, 290, 345, 427, 497, 544, 568, 623, 738, 761, 773, 858, 903, 923, 947, 963, 969, 972, 1019, 1030, 1069, 1084, 1149, 1215, 1252, 1332, 1363, 1392, 1414, 1454, 1462, 1488, 1506, 1650, 1702, 2245, 2246, 2256, 2976, 3025, 3037, 3079, 3105, 3134, 3139, 3228, 3491, 3581
Zero-point energy: 445.0 kJ/mol
Entropy at 298.15 K (vibrations below 60 cm^-1 counted as 60): 399.1 J/(mol K)
Rotational constants (GHz): 2.553, 1.546, 1.249

**C=C(C)[C@H](N)C[Si](C)(C)C, C8H19NSi**

Harmonic vibrations (cm^-1): 43, 83, 92, 113, 149, 156, 169, 178, 192, 198, 210, 216, 249, 269, 288, 310, 356, 427, 519, 570, 619, 670, 676, 698, 702, 718, 748, 771, 778, 829, 862, 870, 883, 901, 919, 969, 1019, 1030, 1069, 1078, 1148, 1214, 1254, 1285, 1286, 1293, 1330, 1361, 1391, 1412, 1450, 1458, 1459, 1462, 1464, 1471, 1473, 1479, 1487, 1507, 1647, 1701, 2978, 3001, 3025, 3025, 3026, 3041, 3059, 3104, 3106, 3108, 3109, 3110, 3112, 3121, 3132, 3134, 3221, 3488, 3579
Zero-point energy: 670.5 kJ/mol
Entropy at 298.15 K (vibrations below 60 cm^-1 counted as 60): 497.6 J/(mol K)
Rotational constants (GHz): 1.522, 0.727, 0.668

**C=C(C)[C@H](N)Cc1ccc(C(F)(F)F)cc1, C12H14F3N**

Harmonic vibrations (cm^-1): 2, 37, 42, 44, 62, 124, 160, 177, 181, 241, 271, 292, 312, 344, 373, 402, 412, 420, 473, 507, 541, 566, 585, 608, 642, 646, 737, 752, 768, 811, 838, 857, 862, 880, 922, 924, 978, 989, 993, 1003, 1038, 1052, 1070, 1091, 1112, 1128, 1175, 1183, 1205, 1207, 1237, 1258, 1303, 1330, 1337, 1349, 1359, 1373, 1395, 1415, 1449, 1461, 1483, 1492, 1507, 1559, 1628, 1654, 1668, 1702, 2973, 3039, 3051, 3104, 3110, 3136, 3139, 3177, 3185, 3209, 3211, 3228, 3491, 3577
Zero-point energy: 631.8 kJ/mol
Entropy at 298.15 K (vibrations below 60 cm^-1 counted as 60): 528.0 J/(mol K)
Rotational constants (GHz): 1.601, 0.195, 0.189

**C=C(C)[C@H](N)Cc1ccncc1, C10H14N2**

Harmonic vibrations (cm^-1): 37, 53, 65, 82, 170, 190, 248, 274, 295, 318, 377, 386, 454, 484, 555, 566, 599, 678, 739, 755, 800, 823, 861, 877, 888, 922, 924, 981, 989, 1003, 1004, 1009, 1050, 1070, 1091, 1104, 1114, 1178, 1238, 1248, 1251, 1280, 1305, 1330, 1364, 1377, 1396, 1415, 1446, 1461, 1483, 1492, 1507, 1531, 1609, 1648, 1654, 1703, 2976, 3038, 3052, 3104, 3111, 3133, 3139, 3169, 3170, 3186, 3192, 3228, 3491, 3577
Zero-point energy: 588.1 kJ/mol
Entropy at 298.15 K (vibrations below 60 cm^-1 counted as 60): 452.2 J/(mol K)
Rotational constants (GHz): 2.417, 0.465, 0.432

**C=C(C)C[C@H](N)B(O)O, C5H12BNO2**

Harmonic vibrations (cm^-1): 48, 77, 102, 159, 184, 227, 261, 277, 374, 410, 422, 427, 477, 535, 596, 666, 736, 744, 782, 838, 897, 916, 933, 982, 1019, 1030, 1050, 1071, 1087, 1108, 1150, 1205, 1259, 1315, 1351, 1377, 1420, 1429, 1443, 1460, 1480, 1496, 1503, 1666, 1699, 3015, 3027, 3030, 3076, 3090, 3128, 3139, 3228, 3478, 3565, 3708, 3856
Zero-point energy: 472.7 kJ/mol
Entropy at 298.15 K (vibrations below 60 cm^-1 counted as 60): 416.4 J/(mol K)
Rotational constants (GHz): 2.318, 1.146, 0.983